## Bond strengths of CP(C)C1COC(=O)C1 (calculated, isolated molecules, 298.15 K, ±2 kJ/mol)

{"bond": "C-P", "radicals_formed": "[CH3] + C[P]C1COC(=O)C1", "bond_dissociation_enthalpy_kj_per_mol": 314}
{"bond": "C-P", "radicals_formed": "C[P]C + O=C1C[CH]CO1", "bond_dissociation_enthalpy_kj_per_mol": 298}
{"bond": "C-H", "radicals_formed": "[CH2]P(C)C1COC(=O)C1 + [H]", "bond_dissociation_enthalpy_kj_per_mol": 410}
{"bond": "C-H", "radicals_formed": "CP(C)[C]1COC(=O)C1 + [H]", "bond_dissociation_enthalpy_kj_per_mol": 392}
{"bond": "C-H", "radicals_formed": "CP(C)C1[CH]OC(=O)C1 + [H]", "bond_dissociation_enthalpy_kj_per_mol": 403}
{"bond": "C-H", "radicals_formed": "CP(C)C1[CH]C(=O)OC1 + [H]", "bond_dissociation_enthalpy_kj_per_mol": 394}